**Conformers (computed, isolated molecules, atoms numbered as in the SMILES, hydrogens last, from a machine-learned potential, ±0.1 kcal/mol)**

**Cc1cc2n[nH]nc2c(P(C)C)c1CN**

conformer: shape | relative energy (kcal/mol)
1: C8-C9-P10-C11 49°; C9-C13-C14-N15 96°; C13-C14-N15-H29 178° | 0.00
2: C8-C9-P10-C11 49°; C9-C13-C14-N15 85°; C13-C14-N15-H29 -69° | 0.71
3: C8-C9-P10-C11 61°; C9-C13-C14-N15 79°; C13-C14-N15-H29 61° | 1.80

**Cc1cc2nc(SC/C=N/O)oc2cn1**

1: N5-C6-S7-C8 -1°; C6-S7-C8-C9 -76°; S7-C8-C9-N10 -113°; C9-N10-O11-H23 -180° | 0.00
2: N5-C6-S7-C8 -1°; C6-S7-C8-C9 78°; S7-C8-C9-N10 113°; C9-N10-O11-H23 -180° | 0.02
3: N5-C6-S7-C8 0°; C6-S7-C8-C9 157°; S7-C8-C9-N10 113°; C9-N10-O11-H23 -179° | 1.76
4: N5-C6-S7-C8 -11°; C6-S7-C8-C9 -79°; S7-C8-C9-N10 127°; C9-N10-O11-H23 179° | 2.04

**Cc1cc2ncc(C(=O)Nc3ccc[nH]3)c(N(C)C)c2nn1**

1: C6-C7-C8-O9 1°; C7-C8-N10-C11 -179°; C8-N10-C11-C12 180°; C7-C16-N17-C18 114°; hydrogen bond N15-H···O9 2.03 Å | 0.00
2: C6-C7-C8-O9 0°; C7-C8-N10-C11 179°; C8-N10-C11-C12 -179°; C7-C16-N17-C18 115°; hydrogen bond N15-H···O9 2.03 Å | 0.31

**Cc1cc2ncc3ccncc3c2c(/N=N/c2ccc(S)nn2)n1**

1: C13-C14-N15-N16 -137°; N15-N16-C17-C18 11°; C19-C20-S21-H35 179° | 0.00
2: C13-C14-N15-N16 -141°; N15-N16-C17-C18 5°; C19-C20-S21-H35 -180° | 0.05
3: C13-C14-N15-N16 135°; N15-N16-C17-C18 -152°; C19-C20-S21-H35 -178° | 0.30
4: C13-C14-N15-N16 138°; N15-N16-C17-C18 -13°; C19-C20-S21-H35 -180° | 0.59
5: C13-C14-N15-N16 136°; N15-N16-C17-C18 -151°; C19-C20-S21-H35 -179° | 0.93

**Cc1cc2ncccc2cc1NC(=O)CC(F)(F)F**

1: C10-C11-N12-C13 -5°; C11-N12-C13-O14 3°; N12-C13-C15-C16 55°; C13-C15-C16-F17 -69° | 0.00
2: C10-C11-N12-C13 114°; C11-N12-C13-O14 8°; N12-C13-C15-C16 58°; C13-C15-C16-F17 -69° | 2.20
3: C10-C11-N12-C13 -117°; C11-N12-C13-O14 -2°; N12-C13-C15-C16 49°; C13-C15-C16-F17 -69° | 2.27
4: C10-C11-N12-C13 0°; C11-N12-C13-O14 0°; N12-C13-C15-C16 -180°; C13-C15-C16-F17 -61° | 2.37

**Cc1cc2ncnc(SCC(N)=O)c2c2ccnnc12**

1: N7-C8-S9-C10 6°; C8-S9-C10-C11 -92°; S9-C10-C11-N12 83°; C10-C11-N12-H28 -9°; hydrogen bond N12-H···N7 2.11 Å | 0.00
2: N7-C8-S9-C10 -2°; C8-S9-C10-C11 69°; S9-C10-C11-N12 24°; C10-C11-N12-H28 -14° | 1.03
3: N7-C8-S9-C10 1°; C8-S9-C10-C11 69°; S9-C10-C11-N12 23°; C10-C11-N12-H28 -177° | 1.03
4: N7-C8-S9-C10 3°; C8-S9-C10-C11 -70°; S9-C10-C11-N12 -24°; C10-C11-N12-H28 177° | 1.08
5: N7-C8-S9-C10 0°; C8-S9-C10-C11 -168°; S9-C10-C11-N12 46°; C10-C11-N12-H28 176° | 3.38